Geometry (calculated, gas phase, Å, at the energy minimum)

**CSCc1cnoc1, C5H7NOS**

Rotational constants (GHz): 3.918, 1.020, 0.970

15
C5H7NOS
C 1.51 0.72 -1.49
S 2.11 0.01 0.05
C 0.69 0.41 1.11
C -0.57 -0.25 0.68
C -0.87 -1.65 0.63
N -2.07 -1.88 0.17
O -2.62 -0.63 -0.11
C -1.71 0.31 0.20
H 0.59 0.24 -1.81
H 2.28 0.54 -2.24
H 1.35 1.79 -1.39
H 0.56 1.49 1.15
H 0.98 0.07 2.11
H -0.24 -2.48 0.90
H -2.01 1.33 0.03

**C[S@](=O)N[C@@H](C(=O)O)C(F)F, C4H7F2NO3S**

Rotational constants (GHz): 1.229, 0.786, 0.569

18
C4H7F2NO3S
C -0.42 -1.25 2.33
S 1.09 -1.30 1.36
O 1.84 -0.10 1.77
N 0.37 -1.04 -0.15
C 0.06 0.34 -0.46
C 0.97 0.86 -1.56
O 1.80 0.20 -2.12
O 0.71 2.14 -1.85
C -1.39 0.51 -0.89
F -1.64 -0.24 -1.98
F -2.21 0.08 0.10
H -1.09 -2.03 1.99
H -0.12 -1.40 3.36
H -0.87 -0.27 2.22
H 0.99 -1.41 -0.86
H 0.23 0.98 0.41
H 1.32 2.40 -2.55
H -1.65 1.54 -1.11